**Computed conformers (isolated molecules, atoms numbered as in the SMILES, hydrogens last, ±0.4 kJ/mol)**

O=C(O)C[C@H]1C[C@@H]1c1ccc(C(F)(F)F)cc1

conformer: shape, energy above the lowest (kJ/mol)
1: O1-C2-O3-H18 0°; O1-C2-C4-C5 -2°; C2-C4-C5-C6 -154°; C6-C7-C8-C9 -128°; C10-C11-C12-F13 151°, 0.0
2: O1-C2-O3-H18 0°; O1-C2-C4-C5 -4°; C2-C4-C5-C6 -153°; C6-C7-C8-C9 -121°; C10-C11-C12-F13 -124°, 0.3
3: O1-C2-O3-H18 0°; O1-C2-C4-C5 7°; C2-C4-C5-C6 87°; C6-C7-C8-C9 -33°; C10-C11-C12-F13 152°, 1.4
4: O1-C2-O3-H18 0°; O1-C2-C4-C5 -111°; C2-C4-C5-C6 78°; C6-C7-C8-C9 -35°; C10-C11-C12-F13 33°, 3.0

O=C(O)C[C@H]1C[C@H]1c1ccc(Cl)cc1

1: O1-C2-O3-H15 0°; O1-C2-C4-C5 -2°; C2-C4-C5-C6 -157°; C6-C7-C8-C9 -29°, 0.0
2: O1-C2-O3-H15 0°; O1-C2-C4-C5 6°; C2-C4-C5-C6 87°; C6-C7-C8-C9 150°, 5.7
3: O1-C2-O3-H15 1°; O1-C2-C4-C5 -101°; C2-C4-C5-C6 76°; C6-C7-C8-C9 -25°, 7.0
4: O1-C2-O3-H15 1°; O1-C2-C4-C5 157°; C2-C4-C5-C6 -154°; C6-C7-C8-C9 -29°, 7.3
5: O1-C2-O3-H15 -2°; O1-C2-C4-C5 56°; C2-C4-C5-C6 -24°; C6-C7-C8-C9 -27°, 10.8

O=C(O)C[C@H]1C[C@H]1c1cccs1

1: O1-C2-O3-H13 0°; O1-C2-C4-C5 -4°; C2-C4-C5-C6 -155°; C6-C7-C8-C9 150°, 0.0
2: O1-C2-O3-H13 1°; O1-C2-C4-C5 6°; C2-C4-C5-C6 86°; C6-C7-C8-C9 -26°, 3.2
3: O1-C2-O3-H13 1°; O1-C2-C4-C5 -104°; C2-C4-C5-C6 76°; C6-C7-C8-C9 -21°, 4.7
4: O1-C2-O3-H13 0°; O1-C2-C4-C5 -107°; C2-C4-C5-C6 78°; C6-C7-C8-C9 -29°, 4.8
5: O1-C2-O3-H13 -1°; O1-C2-C4-C5 166°; C2-C4-C5-C6 -155°; C6-C7-C8-C9 -26°, 5.4

O=CC1CC1

1: O1-C2-C3-C4 33°, 0.0
2: O1-C2-C3-C4 147°, 0.3